Calculated reaction energies (isolated molecules, 298.15 K, ±2 kJ/mol):

reaction: ΔH (kJ/mol)
C=CCSC=CCN + hydrogen bromide, Br ⇌ CC(Br)CSC=CCN: -81.7
C=CCSC=CCN + water, O ⇌ C=CCSCC(O)CN: -50.6
C=CCSC=CCN + methane, C ⇌ C=CCSC=C + ethylamine, CCN: 20.4
C=CCSC=CCN + hydrogen, [H][H] ⇌ CCCSC=CCN: -126.3